**Isomers, computed (gas phase, 298.15 K, machine-learned potential, ±0.2 kcal/mol)**

**C12H13FO**

| isomer | ΔH relative to the lowest isomer listed (kcal/mol) |
| --- | --- |
| C=CC/C=C(\O)Cc1ccc(F)cc1 | 0.0 |
| C=CC/C=C(/O)Cc1ccc(F)cc1 | 1.9 |

**C12H24N2S**

| isomer | ΔH relative to the lowest isomer listed (kcal/mol) |
| --- | --- |
| CC(C)(C)[C@@H]1CCS[C@H]2NCN[C@@H]2CC1 | 0.0 |
| CC(C)(C)[C@@H]1CCS[C@H]2NCN[C@H]2CC1 | 1.8 |
| CC(C)(C)[C@@H]1CCS[C@@H]2NCN[C@H]2CC1 | 2.1 |
| CC(C)(C)[C@@H]1CCS[C@@H]2NCN[C@@H]2CC1 | 2.6 |

**C5H6F3NO3**

| isomer | ΔH relative to the lowest isomer listed (kcal/mol) |
| --- | --- |
| COC(=O)/C=N/COC(F)(F)F | 0.0 |
| COC(=O)/C=N\COC(F)(F)F | 1.7 |

**C6H9FO2S**

| isomer | ΔH relative to the lowest isomer listed (kcal/mol) |
| --- | --- |
| C[S@@](=O)CC(=O)/C=C/CF | 0.0 |
| C[S@@](=O)CC(=O)/C=C\CF | 1.5 |